Conformers, calculated (isolated molecules, atoms numbered as in the SMILES, hydrogens last, ±0.004 eV)

CN(C)CC(=O)/C=C\C(N)=O:

{"conformer": "1", "shape": "C1-N2-C4-C5 -169°; N2-C4-C5-O6 -139°; C4-C5-C7-C8 -166°; C7-C8-C9-N10 -18°; C8-C9-N10-H22 6°; hydrogen bond N10-H···O6 1.81 Å", "energy_above_the_lowest_ev": 0.000}
{"conformer": "2", "shape": "C1-N2-C4-C5 68°; N2-C4-C5-O6 -140°; C4-C5-C7-C8 -159°; C7-C8-C9-N10 -24°; C8-C9-N10-H22 178°; hydrogen bond N10-H···O6 1.83 Å", "energy_above_the_lowest_ev": 0.000}
{"conformer": "3", "shape": "C1-N2-C4-C5 170°; N2-C4-C5-O6 140°; C4-C5-C7-C8 -176°; C7-C8-C9-N10 -4°; C8-C9-N10-H22 178°; hydrogen bond N10-H···O6 1.79 Å", "energy_above_the_lowest_ev": 0.005}
{"conformer": "4", "shape": "C1-N2-C4-C5 70°; N2-C4-C5-O6 2°; C4-C5-C7-C8 164°; C7-C8-C9-N10 21°; C8-C9-N10-H22 -177°; hydrogen bond N10-H···O6 1.81 Å", "energy_above_the_lowest_ev": 0.066}

N/C=C/C=C\[SiH3]:

{"conformer": "1", "shape": "H7-N1-C2-C3 -154°; C2-C3-C4-C5 180°", "energy_above_the_lowest_ev": 0.000}
{"conformer": "2", "shape": "H7-N1-C2-C3 154°; C2-C3-C4-C5 -180°", "energy_above_the_lowest_ev": 0.001}
{"conformer": "3", "shape": "H7-N1-C2-C3 -14°; C2-C3-C4-C5 35°", "energy_above_the_lowest_ev": 0.129}
{"conformer": "4", "shape": "H7-N1-C2-C3 158°; C2-C3-C4-C5 35°", "energy_above_the_lowest_ev": 0.135}

15
N/C=C/C=C\[SiH3] conformer 1, 0.000 eV
N 1.287 2.672 0.755
C 0.355 1.692 1.031
C 0.144 0.579 0.303
C -0.918 -0.347 0.618
C -1.196 -1.481 -0.058
Si -0.262 -2.082 -1.541
H 1.609 3.208 1.541
H 2.028 2.411 0.128
H -0.281 1.904 1.882
H 0.783 0.375 -0.550
H -1.527 -0.082 1.479
H -2.027 -2.077 0.303
H -0.277 -1.089 -2.637
H -0.875 -3.331 -2.033
H 1.157 -2.352 -1.221

15
N/C=C/C=C\[SiH3] conformer 2, 0.001 eV
N -2.816 -0.879 0.918
C -1.695 -0.097 1.115
C -0.603 -0.075 0.328
C 0.483 0.847 0.569
C 1.615 0.959 -0.157
Si 2.069 -0.046 -1.645
H -3.348 -1.099 1.740
H -2.698 -1.669 0.306
H -1.767 0.587 1.952
H -0.537 -0.758 -0.512
H 0.346 1.503 1.425
H 2.323 1.715 0.166
H 1.557 -1.429 -1.544
H 3.539 -0.098 -1.766
H 1.531 0.538 -2.893

15
N/C=C/C=C\[SiH3] conformer 3, 0.129 eV
N -2.189 -0.397 -1.381
C -1.004 0.094 -0.864
C 0.231 -0.241 -1.275
C 1.445 0.217 -0.614
C 1.622 0.412 0.709
Si 0.460 -0.053 2.078
H -2.114 -0.880 -2.260
H -2.971 0.234 -1.351
H -1.133 0.783 -0.038
H 0.342 -0.852 -2.164
H 2.284 0.413 -1.276
H 2.585 0.819 1.005
H -0.301 -1.269 1.735
H 1.256 -0.294 3.299
H -0.514 1.016 2.397

15
N/C=C/C=C\[SiH3] conformer 4, 0.135 eV
N 1.096 0.703 -2.334
C 0.327 0.548 -1.194
C 0.449 1.267 -0.065
C -0.421 1.103 1.091
C -0.960 -0.048 1.545
Si -0.590 -1.767 0.962
H 1.127 -0.092 -2.946
H 1.998 1.126 -2.200
H -0.482 -0.164 -1.300
H 1.200 2.049 -0.020
H -0.640 2.017 1.636
H -1.630 0.044 2.394
H -0.859 -2.705 2.071
H -1.434 -2.188 -0.181
H 0.820 -1.893 0.542

N/C=C\C=C/[SiH3]:

{"conformer": "1", "shape": "H7-N1-C2-C3 21°; C2-C3-C4-C5 -179°", "energy_above_the_lowest_ev": 0.000}
{"conformer": "2", "shape": "H7-N1-C2-C3 -155°; C2-C3-C4-C5 -45°", "energy_above_the_lowest_ev": 0.051}
{"conformer": "3", "shape": "H7-N1-C2-C3 13°; C2-C3-C4-C5 -50°", "energy_above_the_lowest_ev": 0.098}

15
N/C=C\C=C/[SiH3] conformer 1, 0.000 eV
N 1.395 -0.212 2.579
C 0.128 -0.352 2.043
C -0.221 -0.219 0.747
C 0.684 0.151 -0.316
C 0.349 0.309 -1.615
Si -1.348 0.087 -2.331
H 2.058 0.317 2.040
H 1.426 0.015 3.557
H -0.621 -0.653 2.763
H -1.255 -0.419 0.500
H 1.724 0.307 -0.042
H 1.148 0.593 -2.293
H -2.036 -1.082 -1.745
H -1.232 -0.115 -3.789
H -2.199 1.273 -2.097

15
N/C=C\C=C/[SiH3] conformer 2, 0.051 eV
N -0.267 0.736 -1.595
C -0.237 -0.648 -1.581
C -0.468 -1.435 -0.514
C -0.858 -0.961 0.809
C -0.320 0.070 1.494
Si 1.244 0.996 1.101
H -0.458 1.148 -2.492
H -0.799 1.160 -0.850
H 0.020 -1.099 -2.529
H -0.449 -2.503 -0.681
H -1.665 -1.517 1.279
H -0.772 0.285 2.458
H 1.955 1.197 2.383
H 2.106 0.237 0.180
H 0.968 2.334 0.537

15
N/C=C\C=C/[SiH3] conformer 3, 0.098 eV
N 1.197 -1.138 0.955
C 1.618 -0.610 -0.247
C 1.267 0.577 -0.776
C 0.277 1.500 -0.224
C -0.979 1.203 0.170
Si -1.864 -0.412 -0.053
H 0.422 -0.690 1.410
H 1.196 -2.138 1.037
H 2.376 -1.202 -0.743
H 1.832 0.912 -1.635
H 0.598 2.536 -0.156
H -1.563 2.027 0.568
H -1.279 -1.200 -1.153
H -3.286 -0.134 -0.336
H -1.812 -1.230 1.182

N/C=C\C=C\[SiH3]:

{"conformer": "1", "shape": "H7-N1-C2-C3 156°; C2-C3-C4-C5 179°", "energy_above_the_lowest_ev": 0.000}
{"conformer": "2", "shape": "H7-N1-C2-C3 -21°; C2-C3-C4-C5 -28°", "energy_above_the_lowest_ev": 0.051}

15
N/C=C\C=C\[SiH3] conformer 1, 0.000 eV
N 2.247 -1.657 -0.449
C 2.317 -0.275 -0.418
C 1.302 0.578 -0.173
C -0.072 0.186 0.044
C -1.086 1.037 0.307
Si -2.816 0.461 0.590
H 2.961 -2.111 -0.990
H 1.338 -2.059 -0.597
H 3.317 0.116 -0.549
H 1.538 1.632 -0.124
H -0.301 -0.875 0.002
H -0.847 2.096 0.356
H -2.854 -1.006 0.410
H -3.759 1.088 -0.360
H -3.286 0.789 1.952

15
N/C=C\C=C\[SiH3] conformer 2, 0.051 eV
N -2.056 1.161 0.011
C -1.223 1.583 -1.007
C 0.004 1.107 -1.301
C 0.688 0.008 -0.641
C 0.542 -0.413 0.635
Si 1.492 -1.847 1.311
H -1.864 0.240 0.373
H -3.034 1.321 -0.153
H -1.623 2.396 -1.597
H 0.500 1.555 -2.150
H 1.409 -0.516 -1.263
H -0.107 0.152 1.297
H 2.375 -2.373 0.250
H 0.589 -2.927 1.763
H 2.310 -1.447 2.474

CCO/C(=N/O)[C@]1([C@H](Cl)CO)S[C@@H](C(C)=O)[C@H](O)S1:

{"conformer": "1", "shape": "C1-C2-O3-C4 178°; C2-O3-C4-N5 0°; C4-N5-O6-H25 174°; O3-C4-C7-C8 -126°; C4-C7-C8-Cl9 -174°", "energy_above_the_lowest_ev": 0.000}
{"conformer": "2", "shape": "C1-C2-O3-C4 -180°; C2-O3-C4-N5 0°; C4-N5-O6-H25 -176°; O3-C4-C7-C8 129°; C4-C7-C8-Cl9 -57°", "energy_above_the_lowest_ev": 0.062}
{"conformer": "3", "shape": "C1-C2-O3-C4 80°; C2-O3-C4-N5 2°; C4-N5-O6-H25 180°; O3-C4-C7-C8 -25°; C4-C7-C8-Cl9 -62°; hydrogen bond O18-H···O6 1.84 Å", "energy_above_the_lowest_ev": 0.085}
{"conformer": "4", "shape": "C1-C2-O3-C4 -82°; C2-O3-C4-N5 2°; C4-N5-O6-H25 174°; O3-C4-C7-C8 6°; C4-C7-C8-Cl9 66°; hydrogen bond O18-H···O6 1.92 Å", "energy_above_the_lowest_ev": 0.101}
{"conformer": "5", "shape": "C1-C2-O3-C4 -80°; C2-O3-C4-N5 -3°; C4-N5-O6-H25 -180°; O3-C4-C7-C8 -30°; C4-C7-C8-Cl9 -60°; hydrogen bond O18-H···O6 1.84 Å", "energy_above_the_lowest_ev": 0.181}

CCO/C(=N/O)[C@]1([C@H](Cl)CO)S[C@@H](O)[C@@H](C(C)=O)S1:

{"conformer": "1", "shape": "C1-C2-O3-C4 179°; C2-O3-C4-N5 1°; C4-N5-O6-H25 173°; O3-C4-C7-C8 -116°; C4-C7-C8-Cl9 -174°", "energy_above_the_lowest_ev": 0.000}
{"conformer": "2", "shape": "C1-C2-O3-C4 180°; C2-O3-C4-N5 1°; C4-N5-O6-H25 179°; O3-C4-C7-C8 19°; C4-C7-C8-Cl9 -170°", "energy_above_the_lowest_ev": 0.081}
{"conformer": "3", "shape": "C1-C2-O3-C4 -78°; C2-O3-C4-N5 -6°; C4-N5-O6-H25 173°; O3-C4-C7-C8 -94°; C4-C7-C8-Cl9 62°; hydrogen bond O14-H···O18 1.95 Å", "energy_above_the_lowest_ev": 0.128}
{"conformer": "4", "shape": "C1-C2-O3-C4 177°; C2-O3-C4-N5 2°; C4-N5-O6-H25 175°; O3-C4-C7-C8 -120°; C4-C7-C8-Cl9 -179°", "energy_above_the_lowest_ev": 0.133}
{"conformer": "5", "shape": "C1-C2-O3-C4 -177°; C2-O3-C4-N5 -5°; C4-N5-O6-H25 -169°; O3-C4-C7-C8 -91°; C4-C7-C8-Cl9 64°; hydrogen bond O14-H···O18 1.95 Å", "energy_above_the_lowest_ev": 0.142}